Conformers (computed, isolated molecules, atoms numbered as in the SMILES, hydrogens last, machine-learned potential, ±0.4 kJ/mol):

CC#CCC(=S)OCC=O:

{"conformer": "1", "shape": "C3-C4-C5-S6 109°; C4-C5-O7-C8 176°; C5-O7-C8-C9 -71°; O7-C8-C9-O10 178°", "energy_above_the_lowest_kj_per_mol": 0.00}
{"conformer": "2", "shape": "C3-C4-C5-S6 120°; C4-C5-O7-C8 -177°; C5-O7-C8-C9 78°; O7-C8-C9-O10 5°", "energy_above_the_lowest_kj_per_mol": 1.89}
{"conformer": "3", "shape": "C3-C4-C5-S6 117°; C4-C5-O7-C8 178°; C5-O7-C8-C9 -176°; O7-C8-C9-O10 -176°", "energy_above_the_lowest_kj_per_mol": 3.36}
{"conformer": "4", "shape": "C3-C4-C5-S6 -114°; C4-C5-O7-C8 -178°; C5-O7-C8-C9 178°; O7-C8-C9-O10 176°", "energy_above_the_lowest_kj_per_mol": 3.41}
{"conformer": "5", "shape": "C3-C4-C5-S6 -116°; C4-C5-O7-C8 -178°; C5-O7-C8-C9 77°; O7-C8-C9-O10 5°", "energy_above_the_lowest_kj_per_mol": 4.31}

NCc1ccc2cccc(C(N)=O)c2c1:

{"conformer": "1", "shape": "H16-N1-C2-C3 65°; N1-C2-C3-C4 53°; C9-C10-C11-N12 40°; C10-C11-N12-H25 174°", "energy_above_the_lowest_kj_per_mol": 0.00}
{"conformer": "2", "shape": "H16-N1-C2-C3 -59°; N1-C2-C3-C4 77°; C9-C10-C11-N12 40°; C10-C11-N12-H25 174°", "energy_above_the_lowest_kj_per_mol": 1.20}
{"conformer": "3", "shape": "H16-N1-C2-C3 65°; N1-C2-C3-C4 53°; C9-C10-C11-N12 137°; C10-C11-N12-H25 -15°", "energy_above_the_lowest_kj_per_mol": 4.69}
{"conformer": "4", "shape": "H16-N1-C2-C3 -60°; N1-C2-C3-C4 73°; C9-C10-C11-N12 137°; C10-C11-N12-H25 -15°", "energy_above_the_lowest_kj_per_mol": 5.85}
{"conformer": "5", "shape": "H16-N1-C2-C3 59°; N1-C2-C3-C4 -100°; C9-C10-C11-N12 -41°; C10-C11-N12-H25 -174°", "energy_above_the_lowest_kj_per_mol": 9.06}

C#C[C@@H](O)C(=O)OCC1CC1:

{"conformer": "1", "shape": "C2-C3-O4-H14 98°; C2-C3-C5-O6 -107°; C3-C5-O7-C8 -176°; C5-O7-C8-C9 76°; O7-C8-C9-C10 75°; hydrogen bond O4-H···O6 2.10 Å", "energy_above_the_lowest_kj_per_mol": 0.00}
{"conformer": "2", "shape": "C2-C3-O4-H14 105°; C2-C3-C5-O6 -112°; C3-C5-O7-C8 -179°; C5-O7-C8-C9 -80°; O7-C8-C9-C10 -145°; hydrogen bond O4-H···O6 2.07 Å", "energy_above_the_lowest_kj_per_mol": 0.53}
{"conformer": "3", "shape": "C2-C3-O4-H14 100°; C2-C3-C5-O6 -108°; C3-C5-O7-C8 -178°; C5-O7-C8-C9 178°; O7-C8-C9-C10 -151°; hydrogen bond O4-H···O6 2.09 Å", "energy_above_the_lowest_kj_per_mol": 1.04}
{"conformer": "4", "shape": "C2-C3-O4-H14 101°; C2-C3-C5-O6 -110°; C3-C5-O7-C8 -177°; C5-O7-C8-C9 176°; O7-C8-C9-C10 35°; hydrogen bond O4-H···O6 2.09 Å", "energy_above_the_lowest_kj_per_mol": 4.46}

O[C@@H]1CC[C@@H](F)C[C@H](S)C1:

{"conformer": "1", "shape": "H11-O1-C2-C3 -64°; C7-C8-S9-H21 -67°", "energy_above_the_lowest_kj_per_mol": 0.00}
{"conformer": "2", "shape": "H11-O1-C2-C3 -171°; C7-C8-S9-H21 -65°", "energy_above_the_lowest_kj_per_mol": 1.40}
{"conformer": "3", "shape": "H11-O1-C2-C3 -52°; C7-C8-S9-H21 61°", "energy_above_the_lowest_kj_per_mol": 3.52}
{"conformer": "4", "shape": "H11-O1-C2-C3 174°; C7-C8-S9-H21 63°", "energy_above_the_lowest_kj_per_mol": 4.02}
{"conformer": "5", "shape": "H11-O1-C2-C3 -63°; C7-C8-S9-H21 -71°", "energy_above_the_lowest_kj_per_mol": 4.13}

O[C@@H]1CC[C@H](F)C[C@@H](S)C1:

{"conformer": "1", "shape": "H11-O1-C2-C3 -177°; C7-C8-S9-H21 -59°", "energy_above_the_lowest_kj_per_mol": 0.00}
{"conformer": "2", "shape": "H11-O1-C2-C3 47°; C7-C8-S9-H21 178°", "energy_above_the_lowest_kj_per_mol": 3.36}
{"conformer": "3", "shape": "H11-O1-C2-C3 -63°; C7-C8-S9-H21 -66°", "energy_above_the_lowest_kj_per_mol": 3.45}
{"conformer": "4", "shape": "H11-O1-C2-C3 -63°; C7-C8-S9-H21 175°", "energy_above_the_lowest_kj_per_mol": 4.51}
{"conformer": "5", "shape": "H11-O1-C2-C3 -58°; C7-C8-S9-H21 -171°", "energy_above_the_lowest_kj_per_mol": 8.65}

O[C@@H]1CC[C@H](F)C[C@H](S)C1:

{"conformer": "1", "shape": "H11-O1-C2-C3 160°; C7-C8-S9-H21 167°", "energy_above_the_lowest_kj_per_mol": 0.00}
{"conformer": "2", "shape": "H11-O1-C2-C3 -179°; C7-C8-S9-H21 -66°", "energy_above_the_lowest_kj_per_mol": 1.85}
{"conformer": "3", "shape": "H11-O1-C2-C3 154°; C7-C8-S9-H21 33°", "energy_above_the_lowest_kj_per_mol": 1.85}
{"conformer": "4", "shape": "H11-O1-C2-C3 -178°; C7-C8-S9-H21 51°", "energy_above_the_lowest_kj_per_mol": 2.85}
{"conformer": "5", "shape": "H11-O1-C2-C3 -60°; C7-C8-S9-H21 -70°", "energy_above_the_lowest_kj_per_mol": 3.26}